**Computed bond lengths and angles of NN[C@@H]1C[C@H](C(=O)Nc2ccccc2Cl)CC1(F)F (gas phase, atoms numbered as in the SMILES, hydrogens last)**

bond,length (Å)
N1-N2,1.422
N2-C3,1.450
C3-C4,1.530
C4-C5,1.562
C5-C6,1.518
C6=O7,1.219
C6-N8,1.365
N8-C9,1.400
C9:C10,1.397
C10:C11,1.389
C11:C12,1.389
C12:C13,1.389
C13:C14,1.385
C14-Cl15,1.738
C5-C16,1.538
C16-C17,1.511
C17-F18,1.371
C17-F19,1.360
C17-C3,1.531
C14:C9,1.401
N1-H20,1.010
N1-H21,1.012
N2-H22,1.013
C3-H23,1.090
C4-H24,1.087
C4-H25,1.088
C5-H26,1.089
N8-H27,1.007
C10-H28,1.076
C11-H29,1.080
C12-H30,1.080
C13-H31,1.080
C16-H32,1.087
C16-H33,1.088

angle,value (degrees)
N1-N2-C3,116.6
N2-C3-C4,110.1
N2-C3-C17,115.7
C4-C3-C17,100.3
C3-C4-C5,106.1
C4-C5-C6,109.6
C4-C5-C16,105.6
C6-C5-C16,111.1
C5-C6-O7,121.9
C5-C6-N8,113.9
O7-C6-N8,124.2
C6-N8-C9,128.5
N8-C9-C10,123.6
N8-C9-C14,118.2